Tautomeric equilibria, computed (gas phase, 298.15 K, ±0.5 kcal/mol)

| tautomer A | tautomer B | ΔH (A to B) (kcal/mol) | ΔG (A to B) (kcal/mol) |
| --- | --- | --- | --- |
| C#CN1CCC(Cl)CC1=O | C#CN1CCC(Cl)C=C1O | 16.5 | 16.3 |
| C#CN1CCC(F)CC1=O | C#CN1CCC(F)C=C1O | 16.6 | 16.5 |
| C#CN1CCC(N(C)C)CC1=O | C#CN1CCC(N(C)C)C=C1O | 17.8 | 17.8 |